Electron affinities of radicals, computed (gas phase, 298.15 K, machine-learned potential, ±0.5 kcal/mol):

radical: anion; electron affinity (kcal/mol)
[C]#Cc1cccc(-c2ccccc2)c1: [C-]#Cc1cccc(-c2ccccc2)c1; 75.1
[C]#Cc1cccc(C#C)c1: [C-]#Cc1cccc(C#C)c1; 77.1
[C]#Cc1cccc(C(=O)O)c1: [C-]#Cc1cccc(C(=O)O)c1; 79.0
C#Cc1cccc(C([O])=O)c1: C#Cc1cccc(C(=O)[O-])c1; 86.8
[C]#Cc1cccc(C(N)=O)c1: [C-]#Cc1cccc(C(N)=O)c1; 79.4
C#Cc1cccc(C([NH])=O)c1: C#Cc1cccc(C([NH-])=O)c1; 73.7